**Proton affinities (computed, gas phase, 298.15 K, machine-learned potential, ±0.5 kcal/mol)**

**COCC(O)S**

| ion formed | atom | proton affinity (kcal/mol) |
| --- | --- | --- |
| C[OH+]CC(O)S | O | 196.3 |
| COCC(O)[SH2+] | S | 194.3 |
| COCC([OH2+])S | O | 193.5 |

**CC(=O)c1ncc(C2CC2)cn1**

| ion formed | atom | proton affinity (kcal/mol) |
| --- | --- | --- |
| CC(=O)c1ncc(C2CC2)c[nH+]1 | N | 224.0 |
| CC(=[OH+])c1ncc(C2CC2)cn1 | O | 214.0 |

**CS(=O)(=O)C1OC1c1ccco1**

| ion formed | atom | proton affinity (kcal/mol) |
| --- | --- | --- |
| CS(=O)(=[OH+])C1OC1c1ccco1 | O | 191.7 |

**COC(Cc1ccc(C)cc1)=NCCN**

| ion formed | atom | proton affinity (kcal/mol) |
| --- | --- | --- |
| COC(Cc1ccc(C)cc1)=[NH+]CCN | N | 242.7 |
| COC(Cc1ccc(C)cc1)=NCC[NH3+] | N | 235.9 |

**C=CC(OC=C[Si](C)(C)C)C1CC1**

| ion formed | atom | proton affinity (kcal/mol) |
| --- | --- | --- |
| C=CC([OH+]C=C[Si](C)(C)C)C1CC1 | O | 201.5 |

**COc1cc([N+](=O)[O-])[nH]n1**

| ion formed | atom | proton affinity (kcal/mol) |
| --- | --- | --- |
| COc1cc([N+](=O)[O-])[nH][nH+]1 | N | 202.7 |
| C[OH+]c1cc([N+](=O)[O-])[nH]n1 | O | 173.3 |

**CCN1CCC(N(C)C)CC1=O**

| ion formed | atom | proton affinity (kcal/mol) |
| --- | --- | --- |
| CCN1CCC([NH+](C)C)CC1=O | N | 227.9 |
| CCN1CCC(N(C)C)CC1=[OH+] | O | 224.4 |

**NC1COC(c2ccccc2)C1**

| ion formed | atom | proton affinity (kcal/mol) |
| --- | --- | --- |
| [NH3+]C1COC(c2ccccc2)C1 | N | 223.5 |
| NC1C[OH+]C(c2ccccc2)C1 | O | 208.4 |